Isomers, computed (isolated molecules, 298.15 K, ±0.2 kcal/mol)

C9H16N2O3S:

| isomer | enthalpy above the lowest of these (kcal/mol) |
| --- | --- |
| C[C@]1(C(=O)N[C@@H]2SCCN2CO)CCO1 | 0.0 |
| C[C@]1(C(=O)N[C@H]2SCCN2CO)CCO1 | 0.1 |

C9H15N:

| isomer | enthalpy above the lowest of these (kcal/mol) |
| --- | --- |
| C=C(C)/C(CC1CC1)=N/C | 0.0 |
| C=C(C)/C(CC1CC1)=N\C | 1.4 |